Geometry (calculated, gas phase, Å, at the energy minimum)

51
C17H31NO2
H -0.213 -3.217 -2.031
H 2.710 -2.136 0.448
H -2.157 1.726 -1.652
C -3.306 2.956 -0.262
H -1.634 -3.364 -0.983
H -4.155 2.551 -0.815
C -1.077 -2.687 -1.630
H 0.706 0.086 1.000
C 0.049 -1.910 0.440
O 3.945 -0.655 -1.329
H 0.222 0.447 -1.322
H -0.741 -2.186 1.142
C -0.640 -1.454 -0.852
H 4.696 1.078 -0.507
C -2.027 0.132 0.467
N -1.335 1.381 0.203
C -1.987 2.288 -0.734
H 3.225 0.628 1.612
C 4.889 -0.540 0.901
H -3.265 4.019 -0.501
H -2.670 3.112 1.782
H -3.980 0.435 -0.318
O -1.894 -0.782 -0.597
H -1.133 1.847 1.076
H -5.038 1.303 1.736
H 5.197 -1.587 0.882
H -3.553 1.133 2.633
H 2.437 0.624 -0.766
H 5.611 0.008 1.510
H 1.772 -2.107 -1.935
C -3.533 0.262 0.662
C -3.559 2.791 1.233
C 2.464 -1.071 0.541
H -4.351 3.475 1.538
H 1.088 -1.169 2.165
H -3.911 -0.703 1.002
C -3.952 1.356 1.640
C 1.045 -0.948 1.095
H -0.254 -0.506 -2.710
C 4.903 -0.001 -0.518
H 2.064 -0.658 -2.869
C 0.236 -0.560 -1.736
H -1.720 -2.388 -2.456
C 3.484 -0.428 1.479
C 2.619 -0.461 -0.850
H -1.580 -0.269 1.383
C 1.686 -1.017 -1.911
H 5.867 -0.160 -0.998
H 0.578 -2.841 0.220
H -1.260 3.064 -0.974
H 3.431 -0.896 2.464

Structure: C[C@@]1(O[C@@H]2CCCCCN2)CC[C@@H]2CCCO[C@H]2CC1